Calculated isomers (isolated molecules, 298.15 K)

C12H23NOSi (±0.011 eV):

| isomer | relative enthalpy (eV) |
| --- | --- |
| C#C[C@@H]1C[C@]1([C@@H](C)O)[Si](C)(C)CN(C)C | 0.000 |
| C#C[C@@H]1C[C@]1([C@H](C)O)[Si](C)(C)CN(C)C | 0.041 |
| C#C[C@@H]1C[C@@]1([C@H](C)O)[Si](C)(C)CN(C)C | 0.051 |
| C#C[C@@H]1C[C@@]1([C@@H](C)O)[Si](C)(C)CN(C)C | 0.064 |

C11H10N8O3 (±0.014 eV):

| isomer | relative enthalpy (eV) |
| --- | --- |
| Cc1nnc([C@@](C)(/C=C/[N+](=O)[O-])c2nnon2)c2[nH]cnc12 | 0.000 |
| Cc1nnc([C@@](C)(/C=C\[N+](=O)[O-])c2nnon2)c2[nH]cnc12 | 0.091 |

C11H18O2 (±0.01 eV):

| isomer | relative enthalpy (eV) |
| --- | --- |
| O=C(O)[C@H]1CC[C@H](C2CCC2)CC1 | 0.000 |
| O=C(O)[C@H]1CC[C@@H](C2CCC2)CC1 | 0.023 |

C15H27O5PS2 (±0.014 eV):

| isomer | relative enthalpy (eV) |
| --- | --- |
| CC(=O)[C@@H](C[C@@H]1CCOCO1)[P@@](C)[C@H]1CCS[C@@H](S(C)(=O)=O)C1 | 0.000 |
| CC(=O)[C@@H](C[C@@H]1CCOCO1)[P@@](C)[C@@H]1CCS[C@H](S(C)(=O)=O)C1 | 0.051 |
| CC(=O)[C@@H](C[C@H]1CCOCO1)[P@@](C)[C@@H]1CCS[C@H](S(C)(=O)=O)C1 | 0.117 |

C5H8FNO (±0.008 eV):

| isomer | relative enthalpy (eV) |
| --- | --- |
| O/N=C(\CF)C1CC1 | 0.000 |
| O/N=C(/CF)C1CC1 | 0.002 |

C7H10F3NO2 (±0.01 eV):

| isomer | relative enthalpy (eV) |
| --- | --- |
| O=C(O)[C@@H]1C[C@H](C(F)(F)F)CCN1 | 0.000 |
| O=C(O)[C@@H]1C[C@@H](C(F)(F)F)CCN1 | 0.002 |

C9H12NPS (±0.01 eV):

| isomer | relative enthalpy (eV) |
| --- | --- |
| CP(C)/N=C/C=C/c1cccs1 | 0.000 |
| CP(C)/N=C\C=C\c1cccs1 | 0.076 |
| CP(C)/N=C/C=C\c1cccs1 | 0.130 |
| CP(C)/N=C\C=C/c1cccs1 | 0.207 |

C8H10O3 (±0.02 eV):

| isomer | relative enthalpy (eV) |
| --- | --- |
| C=C/C=C(\CC(C)=O)C(=O)O | 0.000 |
| C=C/C=C(\O)C(=O)CC(C)=O | 0.531 |
| CC(=O)C(=O)C(=O)C1CCC1 | 1.151 |
| C=C/C=C(\COC)C(=O)C=O | 1.952 |